Reaction enthalpies from bond strengths, computed (gas phase, 298.15 K, bond dissociation enthalpies in kcal/mol, ±0.6 kcal/mol)

O=C(CCO)Nc1cccc(F)c1 + methane (C) → CC(=O)Nc1cccc(F)c1 + ethanol (CCO)
Broken: C-C in O=C(CCO)Nc1cccc(F)c1 90.5, C-H in methane (C) 104.7
Formed: C-C in CC(=O)Nc1cccc(F)c1 88.2, C-H in ethanol (CCO) 101.9
ΔH = 195.2 - 190.1 = 5.1 kcal/mol